# Conformers (calculated, gas phase, atoms numbered as in the SMILES, hydrogens last, from a machine-learned potential, ±0.4 kJ/mol)

## C#C[C@@H]1COCS[C@H]1C(F)(F)F

conformer  shape                                                        relative energy (kJ/mol)
1          S7-C8-C9-F10 -48°; C2 on C3 equatorial; C9 on C8 equatorial  0.00
2          S7-C8-C9-F10 -59°                                            14.67
3          S7-C8-C9-F10 -62°                                            19.15

## CS(=O)(=O)C[C@@H](CN)C(F)(F)F

conformer  shape                                                                                                                    relative energy (kJ/mol)
1          C1-S2-C5-C6 175°; S2-C5-C6-C7 79°; C5-C6-C7-N8 51°; C6-C7-N8-H21 82°; C5-C6-C9-F10 -60°                                  0.00
2          C1-S2-C5-C6 -94°; S2-C5-C6-C7 68°; C5-C6-C7-N8 48°; C6-C7-N8-H21 -175°; C5-C6-C9-F10 178°                                0.84
3          C1-S2-C5-C6 52°; S2-C5-C6-C7 60°; C5-C6-C7-N8 -88°; C6-C7-N8-H21 93°; C5-C6-C9-F10 -66°; hydrogen bond N8-H···O4 2.12 Å  3.23
4          C1-S2-C5-C6 -171°; S2-C5-C6-C7 113°; C5-C6-C7-N8 -44°; C6-C7-N8-H21 -175°; C5-C6-C9-F10 -60°                             6.09
5          C1-S2-C5-C6 71°; S2-C5-C6-C7 85°; C5-C6-C7-N8 -163°; C6-C7-N8-H21 -79°; C5-C6-C9-F10 63°                                 7.01

## O=C1N[C@@H](Br)[C@@H]1C1CC1

conformer  shape             relative energy (kJ/mol)
1          C4-C6-C7-C8 -71°  0.00
2          C4-C6-C7-C8 95°   3.29
3          C4-C6-C7-C8 -28°  5.92

## O=C1N[C@@H](Br)[C@H]1C1CC1

conformer  shape             relative energy (kJ/mol)
1          C4-C6-C7-C8 147°  0.00
2          C4-C6-C7-C8 -92°  1.64
3          C4-C6-C7-C8 37°   19.85

## FC(F)(F)Oc1oc(C(F)(F)F)nc1Cl

conformer  shape                                                  relative energy (kJ/mol)
1          F1-C2-O5-C6 59°; C2-O5-C6-O7 -91°; O7-C8-C9-F10 -176°  0.00
2          F1-C2-O5-C6 61°; C2-O5-C6-O7 -180°; O7-C8-C9-F10 179°  11.55

## C[P@@](CF)C[C@@H]1OCCC[C@@H]1OC[C@H]1CCCOC1

conformer  shape                                                                                                                                                     relative energy (kJ/mol)
1          C1-P2-C3-F4 53°; C1-P2-C5-C6 92°; P2-C5-C6-O7 -58°; C10-C11-O12-C13 71°; C11-O12-C13-C14 160°; C5 on C6 equatorial; O12 on C11 axial; C13 on C14 axial    0.00
2          C1-P2-C3-F4 178°; C1-P2-C5-C6 93°; P2-C5-C6-O7 -58°; C10-C11-O12-C13 81°; C11-O12-C13-C14 173°; C5 on C6 equatorial; O12 on C11 axial; C13 on C14 axial   5.51
3          C1-P2-C3-F4 -68°; C1-P2-C5-C6 -156°; P2-C5-C6-O7 71°; C10-C11-O12-C13 63°; C11-O12-C13-C14 59°; C5 on C6 equatorial; O12 on C11 axial; C13 on C14 axial   14.41
4          C1-P2-C3-F4 54°; C1-P2-C5-C6 -154°; P2-C5-C6-O7 -42°; C10-C11-O12-C13 70°; C11-O12-C13-C14 173°; C5 on C6 axial; O12 on C11 equatorial; C13 on C14 axial  15.86
5          C1-P2-C3-F4 53°; C1-P2-C5-C6 -154°; P2-C5-C6-O7 -40°; C10-C11-O12-C13 76°; C11-O12-C13-C14 166°                                                           24.02